## Reaction energies, computed (isolated molecules, 298.15 K, machine-learned potential, ±0.03 eV)

reaction	heat of reaction (eV)	ΔG (eV)
COC1CN(SC)CCO1 + ClCl ⇌ COC1CN(SCCl)CCO1 + Cl	-1.162	-1.132
COC1CN(SC)CCO1 + ClCl ⇌ COC1CN(SC)C(Cl)CO1 + Cl	-1.432	-1.403
COC1CNCCO1 + ClCl ⇌ COC1OCCNC1Cl + Cl	-1.485	-1.466
COC1CNCCO1 + ClCl ⇌ COC1CNCC(Cl)O1 + Cl	-1.452	-1.421
CON1CCOC(Br)C1 + N ⇌ CON1CCOC(N)C1 + Br	-0.039	-0.012
CON1CCOC(Br)C1 + Cl ⇌ CON1CCOC(Cl)C1 + Br	0.075	0.074
CON1CCOC(C(=O)O)C1 + ClCl ⇌ CON1CC(Cl)OC(C(=O)O)C1 + Cl	-1.286	-1.268
CON1CCOC(C(=O)O)C1 + ClCl ⇌ CON1CCOC(Cl)(C(=O)O)C1 + Cl	-1.250	-1.216
CON1CCOC(C(C)(C)C)C1 + C ⇌ CC(C)C + CON1CCOC(C)C1	0.153	0.061
CON1CCOC(C(C)(C)C)C1 + ClCl ⇌ CON1CC(C(C)(C)C)OCC1Cl + Cl	-1.372	-1.344
CON1CCOC(C(C)=O)C1 + ClCl ⇌ CON1CCOC(C(C)=O)C1Cl + Cl	-1.366	-1.333
CON1CCOC(C(C)=O)C1 + C#N ⇌ CON1CCOC(C(C)(O)C#N)C1	-0.558	-0.048